Computed conformers of NNc1cc(S(=O)(=O)[C@H](CO)[C@H](N)Cl)nc(F)n1 (gas phase, atoms numbered as in the SMILES, hydrogens last, machine-learned potential, ±0.4 kJ/mol)

| conformer | shape | ΔE (kJ/mol) |
| --- | --- | --- |
| 1 | H19-N1-N2-C3 -48°; N1-N2-C3-C4 176°; C4-C5-S6-O7 1°; C5-S6-C9-C10 68°; S6-C9-C10-O11 72°; hydrogen bond O11-H···O8 2.10 Å | 0.00 |
| 2 | H19-N1-N2-C3 128°; N1-N2-C3-C4 -8°; C4-C5-S6-O7 -2°; C5-S6-C9-C10 68°; S6-C9-C10-O11 73°; hydrogen bond O11-H···O8 2.10 Å | 2.07 |
| 3 | H19-N1-N2-C3 68°; N1-N2-C3-C4 175°; C4-C5-S6-O7 -110°; C5-S6-C9-C10 -73°; S6-C9-C10-O11 -81°; hydrogen bond O11-H···O8 2.25 Å | 2.62 |
| 4 | H19-N1-N2-C3 -127°; N1-N2-C3-C4 6°; C4-C5-S6-O7 22°; C5-S6-C9-C10 -90°; S6-C9-C10-O11 53°; hydrogen bond O11-H···O7 2.27 Å | 5.54 |
| 5 | H19-N1-N2-C3 70°; N1-N2-C3-C4 173°; C4-C5-S6-O7 150°; C5-S6-C9-C10 82°; S6-C9-C10-O11 171°; hydrogen bond N13-H···O11 2.27 Å | 11.58 |